## Calculated effects of one substituent (isolated molecules, 298.15 K, machine-learned potential, ±2 kJ/mol)

### Bond dissociation enthalpy

substituent: molecule | product | bond dissociation enthalpy (kJ/mol)
4-methoxyphenyl: COc1ccc(C(=O)C(=O)F)cc1 | COc1ccc([C]=O)cc1 + O=[C]F | 336.3
aminomethyl: NCC(=O)C(=O)F | NC[C]=O + O=[C]F | 334.5
acetyl: CC(=O)C(=O)C(=O)F | CC(=O)[C]=O + O=[C]F | 317.5
trifluoromethoxy: O=C(F)C(=O)OC(F)(F)F | O=[C]F + O=[C]OC(F)(F)F | 348.0
dimethylphosphino: CP(C)C(=O)C(=O)F | CP(C)[C]=O + O=[C]F | 309.6
H: O=CC(=O)F | [CH]=O + O=[C]F | 330.4

isopropyl: CC(C)C(O)C(=O)OCC(N)=O | CC(C)[CH]C(=O)OCC(N)=O + [OH] | 377.3
acetamido: CC(=O)NC(O)C(=O)OCC(N)=O | CC(=O)N[CH]C(=O)OCC(N)=O + [OH] | 359.2
benzyl: NC(=O)COC(=O)C(O)Cc1ccccc1 | NC(=O)COC(=O)[CH]Cc1ccccc1 + [OH] | 380.8
fluoro: NC(=O)COC(=O)C(O)F | NC(=O)COC(=O)[CH]F + [OH] | 408.3
phenyl: NC(=O)COC(=O)C(O)c1ccccc1 | NC(=O)COC(=O)[CH]c1ccccc1 + [OH] | 341.2
methyl: CC(O)C(=O)OCC(N)=O | C[CH]C(=O)OCC(N)=O + [OH] | 372.6
carboxy: NC(=O)COC(=O)C(O)C(=O)O | NC(=O)COC(=O)[CH]C(=O)O + [OH] | 380.3
hydroxy: NC(=O)COC(=O)C(O)O | NC(=O)COC(=O)[CH]O + [OH] | 360.4

### Proton affinity

substituent: molecule | product | proton affinity (kJ/mol)
acetyl: CC(=O)c1ccnc(C(C)=O)n1 | CC(=O)c1ccnc(C(C)=O)[nH+]1 | 907.2
trifluoromethyl: CC(=O)c1nccc(C(F)(F)F)n1 | CC(=O)c1nccc(C(F)(F)F)[nH+]1 | 872.7
tert-butyl: CC(=O)c1nccc(C(C)(C)C)n1 | CC(=O)c1nccc(C(C)(C)C)[nH+]1 | 946.2
benzyl: CC(=O)c1nccc(Cc2ccccc2)n1 | CC(=O)c1nccc(Cc2ccccc2)[nH+]1 | 953.8
cyclopropyl: CC(=O)c1nccc(C2CC2)n1 | CC(=O)c1nccc(C2CC2)[nH+]1 | 939.0
methylsulfonyl: CC(=O)c1nccc(S(C)(=O)=O)n1 | CC(=O)c1nccc(S(C)(=O)=O)[nH+]1 | 880.4
fluoro: CC(=O)c1nccc(F)n1 | CC(=O)c1nccc(F)[nH+]1 | 870.7
mercapto: CC(=O)c1nccc(S)n1 | CC(=O)c1nccc(S)[nH+]1 | 909.9